## Proton affinities, computed (isolated molecules, 298.15 K, machine-learned potential, ±0.019 eV)

### NC(=O)CN=CCO

ion formed,atom,proton affinity (eV)
NC(=O)C[NH+]=CCO,N,9.722
NC(=[OH+])CN=CCO,O,9.319

### NC=NCN

ion formed,atom,proton affinity (eV)
NC=[NH+]CN,N,10.251
NC=NC[NH3+],N,9.730

### NCC=NCC(=O)O

ion formed,atom,proton affinity (eV)
NCC=[NH+]CC(=O)O,N,9.907
[NH3+]CC=NCC(=O)O,N,9.699

### NCC=NCCl

ion formed,atom,proton affinity (eV)
NCC=[NH+]CCl,N,9.665
[NH3+]CC=NCCl,N,9.515